## Calculated electron affinities of radicals (gas phase, 298.15 K, machine-learned potential, ±2 kJ/mol)

radical: anion, electron affinity (kJ/mol)
C#CC[CH]C(=O)OC(C)CC(=C)C: C#CC[CH-]C(=O)OC(C)CC(=C)C, 185
C#CCC(C)OC(=O)[CH]SC: C#CCC(C)OC(=O)[CH-]SC, 186
C#CCC(C)OC(=O)CS([CH2])=O: C#CCC(C)OC(=O)CS([CH2-])=O, 207
C#CCC(C)OC(=O)[CH]S(C)=O: C#CCC(C)OC(=O)[CH-]S(C)=O, 267
[C]#CCCC(=O)OC(C)CC(=C)C: [C-]#CCCC(=O)OC(C)CC(=C)C, 297
[C]#CCC(C)OC(=O)CSC: [C-]#CCC(C)OC(=O)CSC, 315
[C]#CCC(C)OC(=O)CS(C)=O: [C-]#CCC(C)OC(=O)CS(C)=O, 329